## Heats of reaction (calculated, gas phase, 298.15 K, machine-learned potential, ±0.6 kcal/mol)

reaction: type; reaction enthalpy (kcal/mol)
C=Cc1coc(C(C)=O)n1 -> C#Cc1coc(C(C)=O)n1 + [H][H]: reverse of the hydrogenation of the C#C bond to C=C; 44.3
C#Cc1coc(C=O)n1 + CC -> C#Cc1coc(C(C)=O)n1 + C: reverse of the exchange of groups with methane; -10.9
C#Cc1coc(C(C)O)n1 -> C#Cc1coc(C(C)=O)n1 + [H][H]: reverse of the hydrogenation of the C=O bond; 16.2
C#C + CC(=O)c1nc(C)co1 -> C#Cc1coc(C(C)=O)n1 + C: reverse of the exchange of groups with methane; -4.3
C#Cc1nc(C(C)=O)oc1Cl + Cl -> C#Cc1coc(C(C)=O)n1 + ClCl: reverse of the chlorination of the aromatic ring; 25.2
C#Cc1nc(C(C)=O)oc1[N+](=O)[O-] + O -> C#Cc1coc(C(C)=O)n1 + O[N+](=O)[O-]: reverse of the nitration of the aromatic ring with nitric acid; 18.9
C#Cc1coc(C(C)(O)C#N)n1 -> C#Cc1coc(C(C)=O)n1 + C#N: reverse of the addition of hydrogen cyanide to the carbonyl group; 8.8
C#Cc1coc(C(=O)CCl)n1 + Cl -> C#Cc1coc(C(C)=O)n1 + ClCl: reverse of the chlorination of a saturated carbon; 23.2
CC1COCC1Cl + Cl -> CC1CCOC1 + ClCl: reverse of the chlorination of a saturated carbon; 30.2
ClCC1CCOC1 + Cl -> CC1CCOC1 + ClCl: reverse of the chlorination of a saturated carbon; 29.0